# Computed conformers (gas phase, atoms numbered as in the SMILES, hydrogens last, ±0.4 kJ/mol)

## CCOc1cnccc1/C=N/C1CCSCC1

conformer	shape	energy above the lowest (kJ/mol)
1	C1-C2-O3-C4 -178°; C2-O3-C4-C5 -1°; C8-C9-C10-N11 0°; C10-N11-C12-C13 -118°; N11 on C12 equatorial	0.0
2	C1-C2-O3-C4 -77°; C2-O3-C4-C5 -6°; C8-C9-C10-N11 -1°; C10-N11-C12-C13 -120°; N11 on C12 equatorial	4.9
3	C1-C2-O3-C4 -179°; C2-O3-C4-C5 -92°; C8-C9-C10-N11 9°; C10-N11-C12-C13 120°; N11 on C12 equatorial	10.0
4	C1-C2-O3-C4 -77°; C2-O3-C4-C5 -6°; C8-C9-C10-N11 3°; C10-N11-C12-C13 -61°; N11 on C12 equatorial	15.9

## CCOc1cnccc1/C=N\C1CCSCC1

conformer	shape	energy above the lowest (kJ/mol)
1	C1-C2-O3-C4 -179°; C2-O3-C4-C5 2°; C8-C9-C10-N11 118°; C10-N11-C12-C13 -114°; N11 on C12 equatorial	0.0
2	C1-C2-O3-C4 -180°; C2-O3-C4-C5 1°; C8-C9-C10-N11 55°; C10-N11-C12-C13 123°; N11 on C12 equatorial	2.1
3	C1-C2-O3-C4 -78°; C2-O3-C4-C5 -3°; C8-C9-C10-N11 -119°; C10-N11-C12-C13 115°; N11 on C12 equatorial	5.5
4	C1-C2-O3-C4 -180°; C2-O3-C4-C5 2°; C8-C9-C10-N11 52°; C10-N11-C12-C13 126°	21.2

## c1nc2c([nH]1)SCCCO2

conformer	shape	energy above the lowest (kJ/mol)
1	differs in other angles	0.0
2	differs in other angles	3.3

18
c1nc2c([nH]1)SCCCO2 conformer 1, 0.0 kJ/mol
C 1.01 2.17 -1.82
N 1.34 0.90 -1.97
C 1.00 0.31 -0.80
C 0.45 1.21 0.08
N 0.46 2.41 -0.60
S -0.12 1.02 1.71
C -1.21 -0.41 1.47
C -0.49 -1.70 1.09
C 0.03 -1.77 -0.34
O 1.21 -1.01 -0.59
H 1.16 2.95 -2.55
H 0.11 3.28 -0.25
H -1.70 -0.53 2.44
H -1.97 -0.15 0.74
H 0.33 -1.88 1.78
H -1.20 -2.52 1.21
H -0.74 -1.48 -1.05
H 0.32 -2.80 -0.55

18
c1nc2c([nH]1)SCCCO2 conformer 2, 3.3 kJ/mol
C -1.60 -2.58 0.08
N -1.09 -2.07 -1.03
C -0.56 -0.87 -0.65
C -0.74 -0.64 0.69
N -1.41 -1.76 1.14
S -0.16 0.62 1.75
C 1.42 0.89 0.89
C 1.26 1.69 -0.40
C 0.09 1.28 -1.27
O 0.08 -0.12 -1.57
H -2.12 -3.51 0.15
H -1.69 -1.93 2.09
H 2.06 1.41 1.59
H 1.85 -0.09 0.70
H 1.12 2.75 -0.16
H 2.19 1.61 -0.96
H 0.16 1.78 -2.24
H -0.85 1.55 -0.80

## CC#CCC(=O)[C@H](O)S(C)(=O)=O

conformer	shape	energy above the lowest (kJ/mol)
1	C3-C4-C5-O6 -123°; C4-C5-C7-O8 -171°; C5-C7-O8-H19 -16°; C5-C7-S9-C10 171°; hydrogen bond O8-H···O6 2.00 Å	0.0
2	C3-C4-C5-O6 -124°; C4-C5-C7-O8 -171°; C5-C7-O8-H19 -16°; C5-C7-S9-C10 172°; hydrogen bond O8-H···O6 2.00 Å	0.0
3	C3-C4-C5-O6 -121°; C4-C5-C7-O8 -170°; C5-C7-O8-H19 -17°; C5-C7-S9-C10 172°; hydrogen bond O8-H···O6 2.00 Å	0.0
4	C3-C4-C5-O6 -7°; C4-C5-C7-O8 -176°; C5-C7-O8-H19 -10°; C5-C7-S9-C10 167°; hydrogen bond O8-H···O6 1.95 Å	4.3
5	C3-C4-C5-O6 -120°; C4-C5-C7-O8 -159°; C5-C7-O8-H19 -15°; C5-C7-S9-C10 73°; hydrogen bond O8-H···O6 2.02 Å	4.5

## FC(F)(F)/C(=C/Cl)C1CC1

conformer	shape	energy above the lowest (kJ/mol)
1	F1-C2-C5-C6 -110°; C2-C5-C8-C9 -53°	0.0
2	F1-C2-C5-C6 -120°; C2-C5-C8-C9 -144°	3.9

16
FC(F)(F)/C(=C/Cl)C1CC1 conformer 1, 0.0 kJ/mol
F 2.19 -0.85 -0.40
C 1.05 -1.55 -0.27
F 1.36 -2.65 0.42
F 0.69 -1.94 -1.50
C -0.04 -0.73 0.37
C -0.41 -1.05 1.61
Cl -1.66 -0.24 2.45
C -0.65 0.34 -0.45
C 0.19 1.38 -1.14
C -0.66 1.77 0.03
H 0.04 -1.86 2.17
H -1.53 0.02 -0.99
H 1.26 1.34 -1.00
H -0.13 1.69 -2.13
H -0.15 1.97 0.96
H -1.55 2.35 -0.14

16
FC(F)(F)/C(=C/Cl)C1CC1 conformer 2, 3.9 kJ/mol
F -2.35 1.26 -0.40
C -1.93 0.48 0.61
F -1.69 1.29 1.65
F -2.95 -0.31 0.95
C -0.69 -0.27 0.22
C -0.77 -1.60 0.25
Cl 0.51 -2.68 -0.15
C 0.44 0.63 -0.14
C 1.43 0.31 -1.24
C 1.88 0.32 0.19
H -1.67 -2.11 0.54
H 0.17 1.67 -0.06
H 1.34 -0.64 -1.73
H 1.71 1.14 -1.87
H 2.48 1.15 0.54
H 2.09 -0.63 0.65

## CN(C)c1ncncc1S(=O)(=O)CC[C@H]1C[C@H]2S[C@@H](Br)N[C@H]2O1

conformer	shape	energy above the lowest (kJ/mol)
1	C1-N2-C4-N5 -9°; C8-C9-S10-O11 9°; C9-S10-C13-C14 -68°; S10-C13-C14-C15 158°; C13-C14-C15-C16 -69°	0.0
2	C1-N2-C4-N5 -11°; C8-C9-S10-O11 -124°; C9-S10-C13-C14 -68°; S10-C13-C14-C15 140°; C13-C14-C15-C16 -180°	2.5
3	C1-N2-C4-N5 123°; C8-C9-S10-O11 -137°; C9-S10-C13-C14 -79°; S10-C13-C14-C15 -170°; C13-C14-C15-C16 178°	3.8
4	C1-N2-C4-N5 9°; C8-C9-S10-O11 -12°; C9-S10-C13-C14 52°; S10-C13-C14-C15 61°; C13-C14-C15-C16 55°	10.8
5	C1-N2-C4-N5 113°; C8-C9-S10-O11 5°; C9-S10-C13-C14 -72°; S10-C13-C14-C15 115°; C13-C14-C15-C16 178°	23.4